Electron affinities of radicals (computed, isolated molecules, 298.15 K, from a machine-learned potential, ±2 kJ/mol):

| radical | anion | electron affinity (kJ/mol) |
| --- | --- | --- |
| C=CCC(C[CH]C#N)=NC | C=CCC(C[CH-]C#N)=NC | 163.3 |
| C=CC(Cc1ccc([NH])cc1)=NC | C=CC(Cc1ccc([NH-])cc1)=NC | 168.1 |
| [CH2]C(=O)OC(CC=C)=NC | C=CCC(=NC)OC([CH2-])=O | 206.2 |
| C=C(C)CC([O])=NC | C=C(C)CC([O-])=NC | 264.5 |
| [C]#CCCC(=NC)C(=C)C | [C-]#CCCC(=NC)C(=C)C | 297.8 |
| [C]#CCCC(=NC)c1ccc(OC)cc1 | [C-]#CCCC(=NC)c1ccc(OC)cc1 | 305.1 |
| [C]#CCC(CF)=NC | [C-]#CCC(CF)=NC | 317.2 |